Effects of one substituent, computed (gas phase, 298.15 K, from a machine-learned potential, ±2 kJ/mol)

**Bond dissociation enthalpy**

substituent: molecule; product; bond dissociation enthalpy (kJ/mol)
formyl: CCCCCCCC=O; CCC[CH]CCCC=O + [H]; 414
phenyl: CCCCCCCc1ccccc1; CCC[CH]CCCc1ccccc1 + [H]; 413
acetyl: CCCCCCCC(C)=O; CCC[CH]CCCC(C)=O + [H]; 413
carboxy: CCCCCCCC(=O)O; CCC[CH]CCCC(=O)O + [H]; 413
tert-butyl: CCCCCCCC(C)(C)C; CCC[CH]CCCC(C)(C)C + [H]; 411
ethyl: CCCCCCCCC; CCC[CH]CCCCC + [H]; 413
ethynyl: C#CCCCCCCC; C#CCCC[CH]CCC + [H]; 413
carbamoyl: CCCCCCCC(N)=O; CCC[CH]CCCC(N)=O + [H]; 411

**Hydrogenation of the C=C bond with [H][H]**

substituent: molecule; product; reaction enthalpy (kJ/mol)
2-thienyl: C=CC(OC#N)c1cccs1; CCC(OC#N)c1cccs1; -135
ethyl: C=CC(CC)OC#N; CCC(CC)OC#N; -136
dimethylamino: C=CC(OC#N)N(C)C; CCC(OC#N)N(C)C; -136
trifluoromethoxy: C=CC(OC#N)OC(F)(F)F; CCC(OC#N)OC(F)(F)F; -143
4-(trifluoromethyl)phenyl: C=CC(OC#N)c1ccc(C(F)(F)F)cc1; CCC(OC#N)c1ccc(C(F)(F)F)cc1; -137
silyl: C=CC([SiH3])OC#N; CCC([SiH3])OC#N; -129
acetamido: C=CC(NC(C)=O)OC#N; CCC(NC(C)=O)OC#N; -138
tert-butyl: C=CC(OC#N)C(C)(C)C; CCC(OC#N)C(C)(C)C; -128